Calculated proton affinities (gas phase, 298.15 K, machine-learned potential, ±0.5 kcal/mol):

NCC1CCCC1C(F)(F)F:

ion formed: atom | proton affinity (kcal/mol)
[NH3+]CC1CCCC1C(F)(F)F: N | 220.2

CP(C)(=O)CCCCC=O:

CP(C)(=[OH+])CCCCC=O: O | 233.6